## Reaction enthalpies from bond strengths, computed (isolated molecules, 298.15 K, bond dissociation enthalpies in kcal/mol, machine-learned potential, ±0.5 kcal/mol)

C[Si](C)(C)CSCc1cccs1 + S (hydrogen sulfide) -> Sc1cccs1 (2-mercaptothiophene) + CSC[Si](C)(C)C
Broken: C-C in C[Si](C)(C)CSCc1cccs1 101.5, S-H in S (hydrogen sulfide) 90.9
Formed: C-S in Sc1cccs1 (2-mercaptothiophene) 91.9, C-H in CSC[Si](C)(C)C 93.5
ΔH = 192.4 - 185.4 = 7.0 kcal/mol

ClCCSCBr + OO (hydrogen peroxide) -> O (water) + OC(Cl)CSCBr
Broken: H-C in ClCCSCBr 96.2, O-O in OO (hydrogen peroxide) 50.1
Formed: H-O in O (water) 118.6, C-O in OC(Cl)CSCBr 95.8
ΔH = 146.3 - 214.4 = -68.1 kcal/mol